Conformers, calculated (isolated molecules, atoms numbered as in the SMILES, hydrogens last, machine-learned potential, ±0.1 kcal/mol)

NC(=O)[C@@H]1O[C@@H]2OCC[C@H]2[C@](S)(CCc2ccccc2)O1

| conformer | shape | ΔE (kcal/mol) |
| --- | --- | --- |
| 1 | H22-N1-C2-O3 -2°; N1-C2-C4-O5 -5°; C10-C11-S12-H31 -175°; C10-C11-C13-C14 -150°; C11-C13-C14-C15 -62°; C2 on C4 equatorial; O7 on C6 equatorial; C9 on C10 equatorial; S12 on C11 axial; C13 on C11 equatorial | 0.00 |
| 2 | H22-N1-C2-O3 174°; N1-C2-C4-O5 14°; C10-C11-S12-H31 -178°; C10-C11-C13-C14 -55°; C11-C13-C14-C15 -173°; C2 on C4 equatorial; O7 on C6 equatorial; C9 on C10 equatorial; S12 on C11 axial; C13 on C11 equatorial | 1.04 |
| 3 | H22-N1-C2-O3 -178°; N1-C2-C4-O5 97°; C10-C11-S12-H31 -176°; C10-C11-C13-C14 -47°; C11-C13-C14-C15 -67°; C2 on C4 equatorial; O7 on C6 equatorial; C9 on C10 equatorial; S12 on C11 axial; C13 on C11 equatorial | 1.26 |
| 4 | H22-N1-C2-O3 2°; N1-C2-C4-O5 97°; C10-C11-S12-H31 -176°; C10-C11-C13-C14 -48°; C11-C13-C14-C15 -68°; C2 on C4 equatorial; O7 on C6 equatorial; C9 on C10 equatorial; S12 on C11 axial; C13 on C11 equatorial | 1.26 |

C1CC[C@@H]2CCC[C@@]23CCCS[C@@H]3CC1

| conformer | shape | ΔE (kcal/mol) |
| --- | --- | --- |
| 1 | C7 on C8 axial; C4 on C8 equatorial; C14 on C13 equatorial | 0.00 |
| 2 | C7 on C8 axial; C4 on C8 equatorial; C14 on C13 equatorial | 0.54 |
| 3 | differs in other angles | 3.75 |
| 4 | differs in other angles | 4.63 |
| 5 | differs in other angles | 7.23 |

C1CC[C@@H]2CCC[C@@]23CCCS[C@H]3CC1

| conformer | shape | ΔE (kcal/mol) |
| --- | --- | --- |
| 1 | C7 on C8 axial; C4 on C8 equatorial; C14 on C13 axial | 0.00 |
| 2 | C7 on C8 axial; C4 on C8 equatorial; C14 on C13 axial | 1.34 |
| 3 | C7 on C8 axial; C4 on C8 equatorial; C14 on C13 axial | 2.33 |
| 4 | C7 on C8 axial; C4 on C8 equatorial; C14 on C13 axial | 3.58 |
| 5 | C7 on C8 axial; C4 on C8 equatorial; C14 on C13 axial | 5.11 |

C1CC[C@@H]2CCC[C@]23CCCS[C@@H]3CC1

| conformer | shape | ΔE (kcal/mol) |
| --- | --- | --- |
| 1 | C7 on C8 axial; C4 on C8 equatorial; C14 on C13 axial | 0.00 |
| 2 | C7 on C8 axial; C4 on C8 equatorial; C14 on C13 axial | 1.01 |
| 3 | C7 on C8 axial; C4 on C8 equatorial; C14 on C13 axial | 1.20 |
| 4 | C7 on C8 axial; C4 on C8 equatorial; C14 on C13 axial | 4.89 |

C1CC[C@@H]2CCC[C@]23CCCS[C@H]3CC1

| conformer | shape | ΔE (kcal/mol) |
| --- | --- | --- |
| 1 | C7 on C8 axial; C4 on C8 equatorial; C14 on C13 equatorial | 0.00 |
| 2 | C7 on C8 axial; C4 on C8 equatorial; C14 on C13 equatorial | 2.98 |
| 3 | differs in other angles | 3.88 |

COC(=O)C[C@@H](C)CCl

| conformer | shape | ΔE (kcal/mol) |
| --- | --- | --- |
| 1 | C1-O2-C3-O4 0°; O2-C3-C5-C6 170°; C3-C5-C6-C7 172°; C5-C6-C8-Cl9 -60° | 0.00 |
| 2 | C1-O2-C3-O4 -1°; O2-C3-C5-C6 172°; C3-C5-C6-C7 -62°; C5-C6-C8-Cl9 60° | 0.77 |
| 3 | C1-O2-C3-O4 -1°; O2-C3-C5-C6 166°; C3-C5-C6-C7 170°; C5-C6-C8-Cl9 174° | 1.05 |
| 4 | C1-O2-C3-O4 1°; O2-C3-C5-C6 -159°; C3-C5-C6-C7 68°; C5-C6-C8-Cl9 174° | 1.27 |